Computed torsional energies (isolated molecules, the rest relaxed at each angle, atoms numbered as in the SMILES, hydrogens last, from a machine-learned potential, ±0.4 kJ/mol)

C#CC[C@@H]1CC=CC(=O)C1:

| C2-C3-C4-C5 angle (degrees) | relative energy (kJ/mol) |
| --- | --- |
| 0 | 19.2 |
| 60 | 0.0 |
| 120 | 20.1 |
| 180 | 2.4 |
| 240 | 16.8 |
| 300 | 0.6 |

N=CO:

| N1-C2-O3-H6 angle (degrees) | relative energy (kJ/mol) |
| --- | --- |
| 0 | 0.0 |
| 60 | 20.4 |
| 120 | 18.7 |
| 180 | 1.4 |
| 240 | 18.7 |
| 300 | 20.4 |